## Computed bond strengths (isolated molecules, 298.15 K, ±0.5 kcal/mol)

### CC(=O)CC(=O)CC=[N+]=[N-]

bond,radicals formed,bond dissociation enthalpy (kcal/mol)
C-C,CC(=O)C[C]=O + [CH2]C=[N+]=[N-],65.5
C-H,CC(=O)CC(=O)[CH]C=[N+]=[N-] + [H] (hydrogen atom),72.5
C-C,C[C]=O (acetyl radical) + [CH2]C(=O)CC=[N+]=[N-],76.8
C-C,[CH2]C(C)=O + [N-]=[N+]=CC[C]=O,77.2
C-C,[CH2]C(=O)CC(C)=O + [CH]=[N+]=[N-],79.4
C-C,[CH3] (methyl radical) + [N-]=[N+]=CCC(=O)C[C]=O,85.2
C-H,CC(=O)[CH]C(=O)CC=[N+]=[N-] + [H] (hydrogen atom),91.6
C-H,CC(=O)CC(=O)C[C]=[N+]=[N-] + [H] (hydrogen atom),96.0
C-H,[CH2]C(=O)CC(=O)CC=[N+]=[N-] + [H] (hydrogen atom),96.3

### CC(=O)CC(=O)CCN

bond,radicals formed,bond dissociation enthalpy (kcal/mol)
C-C,C[C]=O (acetyl radical) + [CH2]C(=O)CCN,77.1
C-C,[CH2]C(C)=O + NCC[C]=O,77.9
C-C,[CH2]C(=O)CC(C)=O + [CH2]N,78.1
C-C,[CH3] (methyl radical) + NCCC(=O)C[C]=O,85.3
C-C,CC(=O)C[C]=O + [CH2]CN,86.4
C-N,[CH2]CC(=O)CC(C)=O + [NH2] (amino radical),86.6
C-H,CC(=O)[CH]C(=O)CCN + [H] (hydrogen atom),92.2
C-H,CC(=O)CC(=O)C[CH]N + [H] (hydrogen atom),92.4
C-H,CC(=O)CC(=O)[CH]CN + [H] (hydrogen atom),93.3
C-H,[CH2]C(=O)CC(=O)CCN + [H] (hydrogen atom),96.7
N-H,CC(=O)CC(=O)CC[NH] + [H] (hydrogen atom),100.7

### CC(=O)CC(=O)CCO

bond,radicals formed,bond dissociation enthalpy (kcal/mol)
C-C,C[C]=O (acetyl radical) + [CH2]C(=O)CCO,76.7
C-C,[CH2]C(C)=O + O=[C]CCO,78.3
C-C,[CH2]C(=O)CC(C)=O + [CH2]O,82.9
C-C,[CH3] (methyl radical) + O=[C]CC(=O)CCO,85.3
C-C,CC(=O)C[C]=O + [CH2]CO,86.9
C-H,CC(=O)[CH]C(=O)CCO + [H] (hydrogen atom),91.8
C-H,CC(=O)CC(=O)[CH]CO + [H] (hydrogen atom),93.5
C-H,CC(=O)CC(=O)C[CH]O + [H] (hydrogen atom),94.8
C-O,[CH2]CC(=O)CC(C)=O + [OH] (hydroxyl radical),95.7
C-H,[CH2]C(=O)CC(=O)CCO + [H] (hydrogen atom),96.1
O-H,CC(=O)CC(=O)CC[O] + [H] (hydrogen atom),107.6